# Tautomeric equilibria (calculated, isolated molecules, 298.15 K, ±1.5 kJ/mol)

| tautomer A | tautomer B | ΔH (A to B) (kJ/mol) | ΔG (A to B) (kJ/mol) | B at equilibrium (%) |
| --- | --- | --- | --- | --- |
| C=C(O)ON=COC | COC=NOC(C)=O | -99 | -102 | >99 |